Conformers of C=C(/C=C/C1CCC1)C1CCC1, computed (gas phase, atoms numbered as in the SMILES, hydrogens last, machine-learned potential, ±0.004 eV)

conformer: shape | energy above the lowest (eV)
1: C1-C2-C3-C4 177°; C3-C4-C5-C6 -127°; C1-C2-C9-C10 112° | 0.000
2: C1-C2-C3-C4 -176°; C3-C4-C5-C6 11°; C1-C2-C9-C10 -112° | 0.021
3: C1-C2-C3-C4 -178°; C3-C4-C5-C6 131°; C1-C2-C9-C10 -111° | 0.044
4: C1-C2-C3-C4 -36°; C3-C4-C5-C6 -125°; C1-C2-C9-C10 11° | 0.112